**Computed bond strengths (gas phase, 298.15 K, ±0.6 kcal/mol)**

**C=CCC(=O)OCC(C)C**

bond: radicals formed | bond dissociation enthalpy (kcal/mol)
C-C: [CH2]C=C (allyl radical) + CC(C)CO[C]=O | 78.0
C-H: C=C[CH]C(=O)OCC(C)C + [H] (hydrogen atom) | 81.4
C-C: [CH2]OC(=O)CC=C + C[CH]C (isopropyl radical) | 88.5
C-C: C=CCC(=O)OC[CH]C + [CH3] (methyl radical) | 89.2
C-O: C=CCC([O])=O + [CH2]C(C)C | 90.3
C-C: [CH]=C (vinyl radical) + [CH2]C(=O)OCC(C)C | 96.3
C-H: C=CCC(=O)OC[C](C)C + [H] (hydrogen atom) | 97.2
C-H: C=CCC(=O)O[CH]C(C)C + [H] (hydrogen atom) | 98.5
C-O: C=CC[C]=O + CC(C)C[O] | 99.7
C-H: [CH2]C(C)COC(=O)CC=C + [H] (hydrogen atom) | 101.9
C-H: C=[C]CC(=O)OCC(C)C + [H] (hydrogen atom) | 109.1
C-H: [CH]=CCC(=O)OCC(C)C + [H] (hydrogen atom) | 111.2

**COC(=O)c1cocc1Cc1ccccc1**

C-H: COC(=O)c1cocc1[CH]c1ccccc1 + [H] (hydrogen atom) | 83.3
C-O: [CH3] (methyl radical) + [O]C(=O)c1cocc1Cc1ccccc1 | 88.4
C-C: [CH2]c1cocc1C(=O)OC + [c]1ccccc1 (phenyl radical) | 92.5
C-H: [CH2]OC(=O)c1cocc1Cc1ccccc1 + [H] (hydrogen atom) | 99.1
C-O: C[O] (methoxy radical) + O=[C]c1cocc1Cc1ccccc1 | 100.1
C-C: COC(=O)c1[c]coc1 + [CH2]c1ccccc1 (benzyl radical) | 100.3
C-H: COC(=O)c1cocc1Cc1c[c]ccc1 + [H] (hydrogen atom) | 112.6
C-H: COC(=O)c1cocc1Cc1[c]cccc1 + [H] (hydrogen atom) | 112.8
C-H: COC(=O)c1cocc1Cc1cc[c]cc1 + [H] (hydrogen atom) | 112.9
C-C: CO[C]=O + [c]1cocc1Cc1ccccc1 | 115.8
C-H: COC(=O)c1[c]occ1Cc1ccccc1 + [H] (hydrogen atom) | 120.1
C-H: COC(=O)c1co[c]c1Cc1ccccc1 + [H] (hydrogen atom) | 120.9